## Computed bond dissociation enthalpy by substituent (isolated molecules, 298.15 K, ±2 kJ/mol)

substituent: molecule; product; bond dissociation enthalpy (kJ/mol)
methylthio: CSCNC(=O)NCC=O; CSCNC([NH])=O + [CH2]C=O; 350.5
isopropyl: CC(C)CNC(=O)NCC=O; CC(C)CNC([NH])=O + [CH2]C=O; 350.6
methyl: CCNC(=O)NCC=O; CCNC([NH])=O + [CH2]C=O; 352.1
ethyl: CCCNC(=O)NCC=O; CCCNC([NH])=O + [CH2]C=O; 352.3
cyclopropyl: O=CCNC(=O)NCC1CC1; [CH2]C=O + [NH]C(=O)NCC1CC1; 352.6
vinyl: C=CCNC(=O)NCC=O; C=CCNC([NH])=O + [CH2]C=O; 353.9
phenyl: O=CCNC(=O)NCc1ccccc1; [CH2]C=O + [NH]C(=O)NCc1ccccc1; 354.0
methoxycarbonyl: COC(=O)CNC(=O)NCC=O; COC(=O)CNC([NH])=O + [CH2]C=O; 354.5
ethynyl: C#CCNC(=O)NCC=O; C#CCNC([NH])=O + [CH2]C=O; 354.7
formyl: O=CCNC(=O)NCC=O; [CH2]C=O + [NH]C(=O)NCC=O; 356.5
acetoxy: CC(=O)OCNC(=O)NCC=O; CC(=O)OCNC([NH])=O + [CH2]C=O; 360.1
methylsulfonyl: CS(=O)(=O)CNC(=O)NCC=O; CS(=O)(=O)CNC([NH])=O + [CH2]C=O; 360.8

diazomethyl: [N-]=[N+]=Cc1ncccc1C(N)=O; [N-]=[N+]=Cc1n[c]ccc1C(N)=O + [H]; 448.3
hydroxy: NC(=O)c1cccnc1O; NC(=O)c1cc[c]nc1O + [H]; 449.1
dimethylamino: CN(C)c1ncccc1C(N)=O; CN(C)c1n[c]ccc1C(N)=O + [H]; 449.6
acetyl: CC(=O)c1ncccc1C(N)=O; CC(=O)c1n[c]ccc1C(N)=O + [H]; 451.0
formyl: NC(=O)c1cccnc1C=O; NC(=O)c1cc[c]nc1C=O + [H]; 452.3
methylperoxy: COOc1ncccc1C(N)=O; COOc1n[c]ccc1C(N)=O + [H]; 453.6
bromo: NC(=O)c1cccnc1Br; NC(=O)c1cc[c]nc1Br + [H]; 454.6
chloro: NC(=O)c1cccnc1Cl; NC(=O)c1cc[c]nc1Cl + [H]; 454.7
cyano: N#Cc1ncccc1C(N)=O; N#Cc1n[c]ccc1C(N)=O + [H]; 454.8
azido: [N-]=[N+]=Nc1ncccc1C(N)=O; [N-]=[N+]=Nc1n[c]ccc1C(N)=O + [H]; 455.1
nitro: NC(=O)c1cccnc1[N+](=O)[O-]; NC(=O)c1cc[c]nc1[N+](=O)[O-] + [H]; 458.9
hydroperoxy: NC(=O)c1cccnc1OO; NC(=O)c1cc[c]nc1OO + [H]; 461.5

allyl: C=CCCCC(F)Cl; C=CCCC[C](F)Cl + [H]; 409.3
ethyl: CCCCC(F)Cl; CCCC[C](F)Cl + [H]; 410.3
dimethylphosphino: CP(C)CCC(F)Cl; CP(C)CC[C](F)Cl + [H]; 410.4
H: CCC(F)Cl; CC[C](F)Cl + [H]; 410.8
carboxymethyl: O=C(O)CCCC(F)Cl; O=C(O)CCC[C](F)Cl + [H]; 410.8
formyl: O=CCCC(F)Cl; O=CCC[C](F)Cl + [H]; 413.9
carboxy: O=C(O)CCC(F)Cl; O=C(O)CC[C](F)Cl + [H]; 414.4
carbamoyl: NC(=O)CCC(F)Cl; NC(=O)CC[C](F)Cl + [H]; 415.5